## Acidities, computed (isolated molecules, 298.15 K, ±0.6 kcal/mol)

### CC1CC(=O)N(N(C)C)C1

| ion formed | atom | deprotonation enthalpy (kcal/mol) |
| --- | --- | --- |
| CC1[CH-]C(=O)N(N(C)C)C1 | C | 370.9 |

### CNC(OC1(O)CCCC1)c1nnc(OC(F)(F)F)s1

| ion formed | atom | deprotonation enthalpy (kcal/mol) |
| --- | --- | --- |
| CNC(OC1([O-])CCCC1)c1nnc(OC(F)(F)F)s1 | O | 345.8 |
| C[N-]C(OC1(O)CCCC1)c1nnc(OC(F)(F)F)s1 | N | 355.0 |